Computed bond dissociation enthalpy by substituent (isolated molecules, 298.15 K, machine-learned potential, ±0.5 kcal/mol)

{"substituent": "bromo", "molecule": "bromocyclopentane (BrC1CCCC1)", "product": "BrC1[CH]CCC1 + [H]", "bond_dissociation_enthalpy_kcal_per_mol": 93.7}
{"substituent": "formyl", "molecule": "formylcyclopentane (O=CC1CCCC1)", "product": "O=CC1[CH]CCC1 + [H]", "bond_dissociation_enthalpy_kcal_per_mol": 96.8}
{"substituent": "hydroxy", "molecule": "hydroxycyclopentane (OC1CCCC1)", "product": "OC1[CH]CCC1 + [H]", "bond_dissociation_enthalpy_kcal_per_mol": 97.0}
{"substituent": "cyano", "molecule": "cyanocyclopentane (N#CC1CCCC1)", "product": "N#CC1[CH]CCC1 + [H]", "bond_dissociation_enthalpy_kcal_per_mol": 97.5}
{"substituent": "acetoxy", "molecule": "acetoxycyclopentane (CC(=O)OC1CCCC1)", "product": "CC(=O)OC1[CH]CCC1 + [H]", "bond_dissociation_enthalpy_kcal_per_mol": 97.8}

{"substituent": "aminomethyl", "molecule": "NCc1nc(CO)cs1", "product": "NCc1nc(CO)[c]s1 + [H]", "bond_dissociation_enthalpy_kcal_per_mol": 118.4}
{"substituent": "formyl", "molecule": "O=Cc1nc(CO)cs1", "product": "O=Cc1nc(CO)[c]s1 + [H]", "bond_dissociation_enthalpy_kcal_per_mol": 118.6}
{"substituent": "methoxycarbonyl", "molecule": "COC(=O)c1nc(CO)cs1", "product": "COC(=O)c1nc(CO)[c]s1 + [H]", "bond_dissociation_enthalpy_kcal_per_mol": 118.7}
{"substituent": "methylsulfonyl", "molecule": "CS(=O)(=O)c1nc(CO)cs1", "product": "CS(=O)(=O)c1nc(CO)[c]s1 + [H]", "bond_dissociation_enthalpy_kcal_per_mol": 118.9}
{"substituent": "fluoro", "molecule": "OCc1csc(F)n1", "product": "OCc1[c]sc(F)n1 + [H]", "bond_dissociation_enthalpy_kcal_per_mol": 119.0}

{"substituent": "2-oxopropyl", "molecule": "CC(=O)CC(O)CC(C)=O", "product": "CC(=O)[CH]C(O)CC(C)=O + [H]", "bond_dissociation_enthalpy_kcal_per_mol": 93.0}
{"substituent": "tert-butyl", "molecule": "CC(=O)CC(O)C(C)(C)C", "product": "CC(=O)[CH]C(O)C(C)(C)C + [H]", "bond_dissociation_enthalpy_kcal_per_mol": 93.3}
{"substituent": "allyl", "molecule": "C=CCC(O)CC(C)=O", "product": "C=CCC(O)[CH]C(C)=O + [H]", "bond_dissociation_enthalpy_kcal_per_mol": 94.6}
{"substituent": "4-methylphenyl", "molecule": "CC(=O)CC(O)c1ccc(C)cc1", "product": "CC(=O)[CH]C(O)c1ccc(C)cc1 + [H]", "bond_dissociation_enthalpy_kcal_per_mol": 94.6}
{"substituent": "phenoxy", "molecule": "CC(=O)CC(O)Oc1ccccc1", "product": "CC(=O)[CH]C(O)Oc1ccccc1 + [H]", "bond_dissociation_enthalpy_kcal_per_mol": 96.1}